Geometry, calculated (gas phase, Å, at the energy minimum)

29
C11H14N2O2
H 1.248 -4.371 -0.204
H 0.943 3.328 -3.004
C 0.318 -1.041 -0.423
H 2.060 -1.021 -1.664
H -0.362 -1.929 3.649
C 0.328 1.767 -0.826
C -0.670 1.152 -0.061
O -3.930 -1.091 1.500
C 1.355 -3.302 -0.306
H 2.355 -2.914 -0.446
N -2.987 -0.541 0.641
H 0.575 -1.510 2.197
N 0.321 3.143 -0.979
C 1.324 0.959 -1.384
H -3.433 -1.561 2.187
H -0.586 3.555 -0.851
H -0.325 -0.246 3.074
H -1.456 1.748 0.383
O -1.498 -1.599 2.018
C -0.681 -0.221 0.136
H -0.687 -2.942 -0.081
H 2.101 1.393 -1.995
C 1.306 -0.414 -1.182
H 2.181 3.662 -1.783
C 1.121 3.760 -2.014
C -0.322 -1.292 2.772
H 0.886 4.820 -2.048
C 0.286 -2.500 -0.259
C -1.772 -0.792 0.954
SMILES: C=Cc1ccc(NC)cc1/C(=N/O)OC

29
C11H14N2O2
H -2.660 -1.670 -2.358
H -4.144 -0.791 -2.777
H 2.581 0.523 1.295
H -2.605 0.868 -3.097
H 2.842 3.216 -0.141
H 0.099 -3.220 2.564
H 4.000 2.436 1.059
C -3.295 -0.816 -2.100
C 1.019 1.093 -0.095
N -2.599 0.449 -2.184
H -0.867 2.383 -2.624
H 1.228 2.760 -1.438
C -1.402 0.623 -1.506
H -3.679 -0.968 -1.092
C 0.525 -0.948 1.294
C 3.080 2.378 0.498
C -0.995 -0.230 -0.484
C 0.188 0.013 0.218
H 0.512 0.660 3.786
O 0.674 -2.210 0.845
C 0.915 -3.198 1.844
C 2.283 1.310 0.615
C -0.574 1.711 -1.826
O 0.395 0.640 2.834
H -1.588 -1.092 -0.216
H 0.983 -4.139 1.309
N 0.635 -0.719 2.547
H 1.843 -2.990 2.374
C 0.603 1.928 -1.143
SMILES: C=Cc1ccc(NC)cc1/C(=N\O)OC

17
C7H7NO2
C -0.492 -1.379 0.907
H -0.735 -2.322 1.362
C -0.812 -0.074 1.403
C 0.754 -2.158 -1.194
H -0.672 4.071 0.948
H 0.621 -3.196 -0.921
H 1.543 -0.802 -2.608
C -0.296 0.779 0.483
C -0.817 3.025 1.249
O 0.313 0.125 -0.533
H 1.798 -2.600 -2.966
N -0.260 2.157 0.355
C 1.401 -1.833 -2.319
H 0.211 2.526 -0.452
C 0.186 -1.218 -0.261
H -1.341 0.204 2.294
O -1.402 2.695 2.253
SMILES: C=Cc1ccc(NC=O)o1

31
C12H12N6O
H 3.131 2.796 -0.560
C 2.084 -1.737 -1.689
C -2.346 0.898 1.485
C 0.622 -0.251 -0.511
C -4.093 1.732 2.597
H -0.242 -2.306 1.599
H 0.216 -3.567 -1.155
C -3.941 -0.473 2.271
H 2.358 -2.743 -1.980
N -0.546 -0.050 0.240
C 0.256 -2.774 -0.415
H -4.336 -1.472 2.396
H 3.711 -0.846 -2.761
C 2.851 -0.676 -2.127
C 1.383 0.834 -0.951
N -2.794 -0.354 1.607
H 4.202 1.450 -2.468
N 3.224 2.936 -1.562
C 0.974 -1.568 -0.853
H 2.407 3.444 -1.874
H -0.768 -3.962 0.982
H -1.121 -0.862 0.414
H 1.076 1.827 -0.675
N 3.257 1.695 -2.226
O -0.528 2.212 0.682
C 2.506 0.626 -1.748
N -2.953 1.981 1.958
C -0.288 -3.015 0.784
H -4.627 2.584 2.996
N -4.641 0.531 2.791
C -1.030 1.110 0.751
SMILES: C=Cc1ccc(NN)cc1NC(=O)c1ncncn1

27
C12H9N3O3
C -3.389 -1.091 -0.854
C -2.032 -1.093 -1.121
C 3.048 1.754 1.163
O -1.551 0.481 0.607
H -0.477 -1.884 -2.399
O 0.149 -0.391 -0.604
H -2.096 -3.243 -3.716
N -3.750 -2.642 -2.653
C -1.159 -0.243 -0.266
C 2.178 1.069 2.029
C -4.199 -1.893 -1.661
C 4.176 2.571 1.623
C 4.472 2.840 2.897
H 0.451 -0.216 2.070
H 3.881 2.469 3.723
H 4.783 2.969 0.822
C 1.159 0.340 1.478
C 1.085 0.358 0.083
C -2.432 -2.624 -2.896
H -5.906 -2.514 -2.063
H -3.805 -0.496 -0.057
H 5.325 3.453 3.144
N 2.911 1.701 -0.163
C -1.529 -1.873 -2.165
H 2.315 1.109 3.099
O -5.523 -1.909 -1.418
N 1.915 0.998 -0.704
SMILES: C=Cc1ccc(OC(=O)c2ccnc(O)c2)nn1

23
C9H8F3NO2
O -2.021 -1.749 1.362
C 1.084 2.855 -2.034
F -0.985 -1.374 3.299
C 0.114 -1.221 0.428
O 2.773 -1.653 0.297
N 2.261 -0.708 -0.628
H -2.855 0.398 0.098
C -1.805 0.191 -0.037
C 0.900 -0.416 -0.387
H 1.710 3.404 -2.721
H -1.438 1.818 -1.380
H 2.826 0.124 -0.511
H 1.931 1.002 -2.509
C -2.154 -1.416 2.659
C -1.223 -0.896 0.588
H 0.536 -2.069 0.940
F -2.730 -0.225 2.826
H 3.079 -2.364 -0.271
C 1.187 1.528 -1.921
H 0.378 3.419 -1.440
C 0.348 0.700 -1.041
F -2.913 -2.331 3.234
C -1.003 0.981 -0.852
SMILES: C=Cc1ccc(OC(F)(F)F)cc1NO